## Proton affinities of CN(C)c1cc(N)no1 (computed, gas phase, 298.15 K, ±0.5 kcal/mol)

ion formed: atom | proton affinity (kcal/mol)
- CN(C)c1cc(N)[nH+]o1: N | 229.4
- C[NH+](C)c1cc(N)no1: N | 210.3
- CN(C)c1cc([NH3+])no1: N | 207.8